## Conformers (calculated, gas phase, atoms numbered as in the SMILES, hydrogens last, ±0.4 kJ/mol)

### O=C(OCS)c1cnc(Cl)cn1

conformer,shape,energy above the lowest (kJ/mol)
1,O1-C2-O3-C4 1°; C2-O3-C4-S5 78°; O3-C4-S5-H15 -80°; O1-C2-C6-C7 3°,0.00
2,O1-C2-O3-C4 -2°; C2-O3-C4-S5 -77°; O3-C4-S5-H15 80°; O1-C2-C6-C7 175°,3.29
3,O1-C2-O3-C4 -1°; C2-O3-C4-S5 174°; O3-C4-S5-H15 72°; O1-C2-C6-C7 -1°,9.45
4,O1-C2-O3-C4 0°; C2-O3-C4-S5 177°; O3-C4-S5-H15 75°; O1-C2-C6-C7 -176°,12.25

### O=C(OCS[C@H]1CCc2[nH]nnc2C1)c1nnno1

conformer,shape,energy above the lowest (kJ/mol)
1,O1-C2-O3-C4 4°; C2-O3-C4-S5 82°; O3-C4-S5-C6 82°; C4-S5-C6-C7 -100°; O1-C2-C15-N16 -162°,0.00
2,O1-C2-O3-C4 9°; C2-O3-C4-S5 154°; O3-C4-S5-C6 -72°; C4-S5-C6-C7 -85°; O1-C2-C15-N16 179°,7.14
3,O1-C2-O3-C4 3°; C2-O3-C4-S5 -174°; O3-C4-S5-C6 -81°; C4-S5-C6-C7 62°; O1-C2-C15-N16 -167°,9.04
4,O1-C2-O3-C4 7°; C2-O3-C4-S5 78°; O3-C4-S5-C6 78°; C4-S5-C6-C7 -58°; O1-C2-C15-N16 -167°,9.31
5,O1-C2-O3-C4 6°; C2-O3-C4-S5 155°; O3-C4-S5-C6 -73°; C4-S5-C6-C7 -82°; O1-C2-C15-N16 10°,9.77

### O=C(OCSc1cncnn1)c1nnco1

conformer,shape,energy above the lowest (kJ/mol)
1,O1-C2-O3-C4 1°; C2-O3-C4-S5 76°; O3-C4-S5-C6 84°; C4-S5-C6-C7 -172°; O1-C2-C12-N13 -178°,0.00
2,O1-C2-O3-C4 14°; C2-O3-C4-S5 138°; O3-C4-S5-C6 -70°; C4-S5-C6-C7 178°; O1-C2-C12-N13 -173°,2.14
3,O1-C2-O3-C4 -13°; C2-O3-C4-S5 -137°; O3-C4-S5-C6 71°; C4-S5-C6-C7 -180°; O1-C2-C12-N13 177°,2.17
4,O1-C2-O3-C4 -1°; C2-O3-C4-S5 -77°; O3-C4-S5-C6 -83°; C4-S5-C6-C7 177°; O1-C2-C12-N13 -3°,2.29
5,O1-C2-O3-C4 5°; C2-O3-C4-S5 169°; O3-C4-S5-C6 -76°; C4-S5-C6-C7 178°; O1-C2-C12-N13 6°,7.48

### O=C(OC[N+](=O)[O-])[C@H]1C[C@@H]2C[C@H](OC(F)(F)F)CC[C@H]2CS1

conformer,shape,energy above the lowest (kJ/mol)
1,O1-C2-O3-C4 7°; C2-O3-C4-N5 77°; O3-C4-N5-O6 -2°; O1-C2-C8-C9 -99°; C11-C12-O13-C14 124°; C2 on C8 axial; C11 on C10 equatorial; C19 on C20 equatorial; C9 on C10 equatorial; O13 on C12 equatorial; C21 on C20 equatorial,0.00
2,O1-C2-O3-C4 2°; C2-O3-C4-N5 80°; O3-C4-N5-O6 176°; O1-C2-C8-C9 -38°; C11-C12-O13-C14 129°; C2 on C8 axial; C11 on C10 equatorial; C19 on C20 equatorial; C9 on C10 equatorial; O13 on C12 equatorial; C21 on C20 equatorial,1.03
3,O1-C2-O3-C4 2°; C2-O3-C4-N5 79°; O3-C4-N5-O6 -2°; O1-C2-C8-C9 -37°; C11-C12-O13-C14 121°; C2 on C8 axial; C11 on C10 equatorial; C19 on C20 equatorial; C9 on C10 equatorial; O13 on C12 equatorial; C21 on C20 equatorial,1.08
4,O1-C2-O3-C4 -6°; C2-O3-C4-N5 -77°; O3-C4-N5-O6 -174°; O1-C2-C8-C9 -12°; C11-C12-O13-C14 128°; C2 on C8 axial; C11 on C10 equatorial; C19 on C20 equatorial; C9 on C10 equatorial; O13 on C12 equatorial; C21 on C20 equatorial,2.12
5,O1-C2-O3-C4 8°; C2-O3-C4-N5 77°; O3-C4-N5-O6 -3°; O1-C2-C8-C9 -99°; C11-C12-O13-C14 -86°; C2 on C8 axial; C11 on C10 equatorial; C19 on C20 equatorial; C9 on C10 equatorial; O13 on C12 equatorial; C21 on C20 equatorial,11.40

### O=C(OC[N+](=O)[O-])C1CCCC1

conformer,shape,energy above the lowest (kJ/mol)
1,O1-C2-O3-C4 -5°; C2-O3-C4-N5 -79°; O3-C4-N5-O6 3°; O1-C2-C8-C9 -21°,0.00
2,O1-C2-O3-C4 -5°; C2-O3-C4-N5 -79°; O3-C4-N5-O6 3°; O1-C2-C8-C9 -10°,0.25
3,O1-C2-O3-C4 4°; C2-O3-C4-N5 80°; O3-C4-N5-O6 -3°; O1-C2-C8-C9 108°,3.12
4,O1-C2-O3-C4 -5°; C2-O3-C4-N5 -80°; O3-C4-N5-O6 -177°; O1-C2-C8-C9 -135°,3.44
5,O1-C2-O3-C4 7°; C2-O3-C4-N5 79°; O3-C4-N5-O6 178°; O1-C2-C8-C9 119°,3.55

### O=C(OC[N+](=O)[O-])c1cccnn1

conformer,shape,energy above the lowest (kJ/mol)
1,O1-C2-O3-C4 -3°; C2-O3-C4-N5 -78°; O3-C4-N5-O6 -176°; O1-C2-C8-C9 9°,0.00
2,O1-C2-O3-C4 8°; C2-O3-C4-N5 81°; O3-C4-N5-O6 -5°; O1-C2-C8-C9 -154°,6.97
3,O1-C2-O3-C4 -6°; C2-O3-C4-N5 -81°; O3-C4-N5-O6 4°; O1-C2-C8-C9 160°,7.00
4,O1-C2-O3-C4 0°; C2-O3-C4-N5 180°; O3-C4-N5-O6 -90°; O1-C2-C8-C9 1°,20.21